Conformers of C=C(C)/C=C/CF (computed, isolated molecules, atoms numbered as in the SMILES, hydrogens last, ±0.1 kcal/mol)

conformer: shape | relative energy (kcal/mol)
- 1: C1-C2-C4-C5 178°; C4-C5-C6-F7 -122° | 0.00
- 2: C1-C2-C4-C5 -39°; C4-C5-C6-F7 -2° | 3.18